## Geometry, calculated (gas phase, Å, at the energy minimum)

38
C12H19N3O3S
H 0.4736 2.3268 -1.8260
C -0.6080 2.3381 -1.9572
C -1.2005 -1.0455 0.9432
H 0.5895 2.6987 1.0726
O 0.4022 1.0738 2.2931
C 2.8618 -0.9889 1.6740
H -1.5802 -3.7346 -1.1976
H -1.0575 3.5171 -0.2184
C -1.3280 2.5419 -0.6336
C -1.7671 -2.3821 0.4812
C 0.3489 1.6327 1.0113
H -2.8519 -2.2962 0.3659
N 2.6103 1.3281 0.6783
O 4.8696 -1.2863 1.0217
C -1.1510 -2.7943 -0.8492
C -1.0444 1.4560 0.4104
H -2.4020 2.5609 -0.8266
H -2.5102 0.1093 -0.2845
H -0.0787 -2.9639 -0.7140
N 4.5116 -0.0653 0.5062
C 3.2916 0.1318 0.9128
N 3.8383 -1.8450 1.7243
H -1.5873 -3.1464 1.2385
O 1.3132 1.0268 0.1578
S -1.1335 0.8160 -2.7691
H -0.8983 -1.9880 -2.8438
H -0.1283 -1.1535 1.1185
H 1.9155 -1.1687 2.1513
H -1.7006 1.6568 1.2617
H 1.1597 1.4617 2.7390
H -1.6426 -0.7440 1.8942
H -0.8556 3.1394 -2.6524
C -0.8014 -0.3662 -1.4343
C -1.3638 -1.7088 -1.8972
H 0.2796 -0.4522 -1.3183
C -1.4294 0.0520 -0.0997
H 3.0897 1.8527 -0.0457
H -2.4348 -1.5907 -2.0885

Structure: O[C@@H](ONc1cnon1)[C@H]1CCS[C@@H]2CCCC[C@@H]12

23
C6H15NO
N 0.4459 -0.8471 1.5079
H -1.3439 -0.8282 -0.4754
H 1.1114 -1.1307 -1.1659
H 1.2521 0.6121 -1.4864
C 1.3349 -0.1565 -0.7070
H 4.5776 -0.4457 -0.6677
H -1.0979 0.8293 -0.9904
H 0.1729 -1.7620 1.1651
C 3.6066 -0.4540 -1.1540
C 0.3547 0.1208 0.4191
H 0.6100 1.0983 0.8382
H -3.8037 -0.3022 -0.0291
C -3.4984 0.6839 0.3228
H 3.4339 -1.4390 -1.5986
H -1.8094 1.6372 1.2557
H 1.4137 -0.9280 1.7941
C -2.0927 0.6423 0.9037
H -4.2266 1.0132 1.0625
H -2.0599 -0.0131 1.7732
C -1.0677 0.1707 -0.1175
H -3.5510 1.3676 -0.5255
H 3.5974 0.2949 -1.9518
O 2.6402 -0.1639 -0.1729

Structure: CCC[C@@H](N)COC